# Acidities of CCCCCC(=O)OC (computed, isolated molecules, 298.15 K, ±0.5 kcal/mol)

ion formed	atom	deprotonation enthalpy (kcal/mol)
CCCC[CH-]C(=O)OC	C	370.7